# Bond dissociation enthalpy by substituent (computed, gas phase, 298.15 K, machine-learned potential, ±2 kJ/mol)

{"substituent": "formyl", "molecule": "NC(C=O)C(=O)OCBr", "product": "N[CH]C=O + O=[C]OCBr", "bond_dissociation_enthalpy_kj_per_mol": 279.9}
{"substituent": "cyano", "molecule": "N#CC(N)C(=O)OCBr", "product": "N#C[CH]N + O=[C]OCBr", "bond_dissociation_enthalpy_kj_per_mol": 305.2}
{"substituent": "nitro", "molecule": "NC(C(=O)OCBr)[N+](=O)[O-]", "product": "N[CH][N+](=O)[O-] + O=[C]OCBr", "bond_dissociation_enthalpy_kj_per_mol": 309.0}
{"substituent": "methylsulfonyl", "molecule": "CS(=O)(=O)C(N)C(=O)OCBr", "product": "CS(=O)(=O)[CH]N + O=[C]OCBr", "bond_dissociation_enthalpy_kj_per_mol": 338.4}
{"substituent": "methylthio", "molecule": "CSC(N)C(=O)OCBr", "product": "CS[CH]N + O=[C]OCBr", "bond_dissociation_enthalpy_kj_per_mol": 348.4}
{"substituent": "cyclopropyl", "molecule": "NC(C(=O)OCBr)C1CC1", "product": "N[CH]C1CC1 + O=[C]OCBr", "bond_dissociation_enthalpy_kj_per_mol": 362.2}
{"substituent": "chloro", "molecule": "NC(Cl)C(=O)OCBr", "product": "N[CH]Cl + O=[C]OCBr", "bond_dissociation_enthalpy_kj_per_mol": 365.1}
{"substituent": "hydroxy", "molecule": "NC(O)C(=O)OCBr", "product": "N[CH]O + O=[C]OCBr", "bond_dissociation_enthalpy_kj_per_mol": 371.2}

{"substituent": "H", "molecule": "CC(=O)OCCC1CC1", "product": "CC(=O)OC[CH]C1CC1 + [H]", "bond_dissociation_enthalpy_kj_per_mol": 405.9}
{"substituent": "mercapto", "molecule": "CC(=O)OC(S)CC1CC1", "product": "CC(=O)OC(S)[CH]C1CC1 + [H]", "bond_dissociation_enthalpy_kj_per_mol": 407.6}
{"substituent": "carboxymethyl", "molecule": "CC(=O)OC(CC(=O)O)CC1CC1", "product": "CC(=O)OC([CH]C1CC1)CC(=O)O + [H]", "bond_dissociation_enthalpy_kj_per_mol": 407.7}
{"substituent": "trimethylsilyl", "molecule": "CC(=O)OC(CC1CC1)[Si](C)(C)C", "product": "CC(=O)OC([CH]C1CC1)[Si](C)(C)C + [H]", "bond_dissociation_enthalpy_kj_per_mol": 407.8}
{"substituent": "dimethylamino", "molecule": "CC(=O)OC(CC1CC1)N(C)C", "product": "CC(=O)OC([CH]C1CC1)N(C)C + [H]", "bond_dissociation_enthalpy_kj_per_mol": 409.2}
{"substituent": "trifluoromethyl", "molecule": "CC(=O)OC(CC1CC1)C(F)(F)F", "product": "CC(=O)OC([CH]C1CC1)C(F)(F)F + [H]", "bond_dissociation_enthalpy_kj_per_mol": 409.3}
{"substituent": "nitro", "molecule": "CC(=O)OC(CC1CC1)[N+](=O)[O-]", "product": "CC(=O)OC([CH]C1CC1)[N+](=O)[O-] + [H]", "bond_dissociation_enthalpy_kj_per_mol": 409.3}
{"substituent": "chloromethyl", "molecule": "CC(=O)OC(CCl)CC1CC1", "product": "CC(=O)OC([CH]C1CC1)CCl + [H]", "bond_dissociation_enthalpy_kj_per_mol": 411.8}

{"substituent": "benzyl", "molecule": "OCc1cccc(NCCc2ccccc2)c1", "product": "OCc1[c]c(NCCc2ccccc2)ccc1 + [H]", "bond_dissociation_enthalpy_kj_per_mol": 468.3}
{"substituent": "methylsulfonyl", "molecule": "CS(=O)(=O)CNc1cccc(CO)c1", "product": "CS(=O)(=O)CNc1[c]c(CO)ccc1 + [H]", "bond_dissociation_enthalpy_kj_per_mol": 469.8}
{"substituent": "tert-butyl", "molecule": "CC(C)(C)CNc1cccc(CO)c1", "product": "CC(C)(C)CNc1[c]c(CO)ccc1 + [H]", "bond_dissociation_enthalpy_kj_per_mol": 470.8}
{"substituent": "cyano", "molecule": "N#CCNc1cccc(CO)c1", "product": "N#CCNc1[c]c(CO)ccc1 + [H]", "bond_dissociation_enthalpy_kj_per_mol": 471.6}
{"substituent": "vinyl", "molecule": "C=CCNc1cccc(CO)c1", "product": "C=CCNc1[c]c(CO)ccc1 + [H]", "bond_dissociation_enthalpy_kj_per_mol": 472.8}
{"substituent": "nitro", "molecule": "O=[N+]([O-])CNc1cccc(CO)c1", "product": "O=[N+]([O-])CNc1[c]c(CO)ccc1 + [H]", "bond_dissociation_enthalpy_kj_per_mol": 473.8}
{"substituent": "bromo", "molecule": "OCc1cccc(NCBr)c1", "product": "OCc1[c]c(NCBr)ccc1 + [H]", "bond_dissociation_enthalpy_kj_per_mol": 475.0}
{"substituent": "isopropyl", "molecule": "CC(C)CNc1cccc(CO)c1", "product": "CC(C)CNc1[c]c(CO)ccc1 + [H]", "bond_dissociation_enthalpy_kj_per_mol": 475.4}